Calculated vibrations (isolated molecules, harmonic):

CSc1cnc(C(C)=O)nc1, C7H8N2OS:

Vibrational wavenumbers, cm⁻¹: 31, 50, 75, 142, 148, 224, 232, 281, 306, 349, 410, 448, 463, 518, 586, 642, 646, 746, 797, 807, 932, 976, 977, 978, 993, 1045, 1045, 1125, 1168, 1217, 1290, 1340, 1360, 1399, 1405, 1459, 1469, 1476, 1479, 1493, 1572, 1596, 1774, 3050, 3058, 3130, 3144, 3155, 3166, 3171, 3193
Zero-point energy: 3.877 eV
Entropy at 298.15 K (vibrations below 60 cm^-1 counted as 60): 436.1 J/(mol K)
Rotational constants (GHz): 3.070, 0.475, 0.414

CSC/C=N/CBr, C4H8BrNS:

Vibrational wavenumbers, cm⁻¹: 36, 63, 109, 115, 177, 245, 294, 332, 379, 546, 647, 713, 760, 864, 939, 959, 984, 1012, 1073, 1101, 1201, 1231, 1249, 1279, 1365, 1390, 1458, 1474, 1490, 1500, 1702, 3031, 3048, 3053, 3069, 3135, 3141, 3150, 3166
Zero-point energy: 3.191 eV
Entropy at 298.15 K (vibrations below 60 cm^-1 counted as 60): 407.5 J/(mol K)
Rotational constants (GHz): 2.889, 0.587, 0.510

CC(=O)N[C@]1(NC(=O)c2conn2)C[C@H](S(N)(=O)=O)NN1, C8H13N7O5S:

Vibrational wavenumbers, cm⁻¹: 34, 37, 47, 52, 55, 70, 76, 92, 112, 139, 170, 185, 206, 223, 249, 268, 301, 317, 332, 352, 382, 408, 430, 496, 502, 509, 538, 554, 557, 586, 611, 616, 631, 679, 682, 702, 735, 748, 785, 786, 812, 854, 876, 889, 901, 910, 927, 971, 981, 1012, 1023, 1037, 1058, 1062, 1082, 1111, 1121, 1145, 1154, 1170, 1185, 1229, 1239, 1276, 1305, 1320, 1331, 1335, 1360, 1400, 1409, 1447, 1459, 1478, 1483, 1498, 1534, 1561, 1580, 1595, 1635, 1718, 1748, 3058, 3104, 3119, 3136, 3166, 3166, 3298, 3398, 3524, 3537, 3540, 3577, 3649
Zero-point energy: 6.927 eV
Entropy at 298.15 K (vibrations below 60 cm^-1 counted as 60): 617.3 J/(mol K)
Rotational constants (GHz): 0.521, 0.169, 0.137

CC(C)(C)[C@H]1CO[C@H](F)[C@@H](NO)SC1, C9H18FNO2S:

Vibrational wavenumbers, cm⁻¹: 41, 54, 80, 130, 161, 192, 210, 215, 244, 263, 265, 281, 305, 321, 336, 342, 352, 372, 390, 423, 440, 470, 475, 504, 589, 637, 744, 791, 802, 846, 858, 887, 944, 952, 959, 968, 1022, 1036, 1041, 1059, 1063, 1085, 1103, 1124, 1134, 1180, 1196, 1233, 1250, 1260, 1274, 1291, 1310, 1326, 1341, 1367, 1386, 1405, 1406, 1407, 1412, 1433, 1435, 1474, 1489, 1493, 1494, 1496, 1511, 1515, 1521, 1528, 3011, 3027, 3030, 3032, 3035, 3064, 3074, 3089, 3100, 3103, 3107, 3108, 3112, 3114, 3123, 3140, 3478, 3831
Zero-point energy: 7.471 eV
Entropy at 298.15 K (vibrations below 60 cm^-1 counted as 60): 507.4 J/(mol K)
Rotational constants (GHz): 1.051, 0.377, 0.332

CC(C)(C)[C@H]1CO[C@@H](F)[C@H](NO)SC1, C9H18FNO2S:

Vibrational wavenumbers, cm⁻¹: 54, 68, 92, 116, 141, 196, 223, 232, 248, 256, 271, 286, 291, 312, 325, 349, 360, 376, 391, 418, 447, 496, 510, 584, 594, 693, 711, 741, 780, 852, 890, 918, 942, 947, 953, 960, 983, 1001, 1027, 1041, 1049, 1072, 1086, 1140, 1153, 1202, 1220, 1240, 1258, 1264, 1287, 1301, 1314, 1325, 1349, 1366, 1374, 1396, 1403, 1407, 1416, 1427, 1434, 1467, 1476, 1486, 1490, 1494, 1512, 1515, 1521, 1526, 3006, 3026, 3028, 3032, 3037, 3084, 3087, 3099, 3100, 3104, 3108, 3109, 3111, 3116, 3139, 3141, 3483, 3831
Zero-point energy: 7.481 eV
Entropy at 298.15 K (vibrations below 60 cm^-1 counted as 60): 504.3 J/(mol K)
Rotational constants (GHz): 1.127, 0.382, 0.346

CCO[C@H]1CC[C@H](S)N[C@H]1C(=O)Nc1ccncn1, C12H18N4O2S:

Vibrational wavenumbers, cm⁻¹: 27, 38, 53, 55, 64, 84, 99, 125, 159, 212, 217, 237, 246, 263, 266, 282, 310, 332, 372, 383, 384, 438, 465, 492, 532, 571, 588, 612, 648, 687, 740, 794, 801, 824, 827, 843, 857, 876, 884, 905, 918, 933, 966, 988, 995, 1006, 1012, 1024, 1070, 1081, 1090, 1108, 1137, 1146, 1164, 1169, 1191, 1195, 1214, 1220, 1245, 1253, 1303, 1309, 1320, 1326, 1332, 1342, 1344, 1347, 1378, 1389, 1401, 1416, 1424, 1446, 1484, 1493, 1495, 1496, 1504, 1508, 1533, 1567, 1618, 1636, 1748, 2694, 2989, 3004, 3014, 3036, 3037, 3044, 3046, 3049, 3099, 3111, 3130, 3138, 3183, 3189, 3262, 3453, 3528
Zero-point energy: 8.299 eV
Entropy at 298.15 K (vibrations below 60 cm^-1 counted as 60): 581.2 J/(mol K)
Rotational constants (GHz): 0.477, 0.217, 0.164